A distorted molecule: calculated positions (Å), displacements from the relaxed shape (Å), forces (meV/Å, ±9) and work on the way back, half of force times distance (meV); atoms in the order of the SMILES, hydrogens last

O=C(O)[C@H]1O[C@H]1B(O)O

atom	x (Å)	y (Å)	z (Å)	dx (Å)	dy (Å)	dz (Å)	Fx (meV/Å)	Fy (meV/Å)	Fz (meV/Å)	work (meV)
O1	1.133	2.063	1.162	-0.015	-0.065	-0.108	-1708	22494	9803	1248
C2	1.145	1.150	0.694	-0.112	0.058	0.006	2879	-21941	-8254	822
O3	1.755	0.075	1.417	-0.001	0.100	0.145	-412	-4705	-3386	481
C4	0.887	0.599	-0.666	0.052	-0.279	0.069	-4718	33342	8005	4498
O5	1.107	-0.338	-1.102	0.055	0.099	0.117	5951	-26697	-11404	1825
C6	-0.400	0.170	-1.051	-0.076	0.156	-0.006	-1055	-3359	4005	234
B7	-1.069	-0.665	0.143	0.199	0.034	0.133	-7889	1773	-10372	1445
O8	-2.612	-0.909	-0.425	-0.075	-0.024	0.004	4752	1787	-917	201
O9	-1.023	-1.155	1.248	-0.096	-0.040	-0.004	6859	-1254	8433	321
H10	1.777	-0.711	0.586	-0.074	-0.030	0.026	491	2609	3791	8
H11	1.027	1.786	-1.356	-0.052	0.098	0.052	411	-2493	1195	102
H12	-0.755	0.237	-2.006	0.034	0.003	-0.006	-856	388	-2055	8
H13	-3.121	-1.279	0.251	-0.027	0.014	0.012	-1042	-836	1624	-18
H14	0.033	-0.897	1.599	0.072	0.001	0.053	-3661	-1106	-468	145

Sum of the work: 11318 meV. Energy above the relaxed shape: 10192 meV